Acidities, computed (isolated molecules, 298.15 K, from a machine-learned potential, ±0.5 kcal/mol)

**NC(=O)c1cn[nH]n1**

ion formed: atom, deprotonation enthalpy (kcal/mol)
[NH-]C(=O)c1cn[nH]n1: N, 356.5

**NC(=O)c1cncnn1**

[NH-]C(=O)c1cncnn1: N, 350.8

**NC(=O)c1cnncn1**

[NH-]C(=O)c1cnncn1: N, 347.6

**NC(=O)c1cnnnc1**

[NH-]C(=O)c1cnnnc1: N, 336.2

**NC(=O)c1cnon1**

[NH-]C(=O)c1cnon1: N, 346.1

**NC(=O)c1cnsc1**

[NH-]C(=O)c1cnsc1: N, 348.3

**NC(=O)c1nccnn1**

[NH-]C(=O)c1nccnn1: N, 357.7

**NC(=O)c1nnco1**

[NH-]C(=O)c1nnco1: N, 348.8